Distorted molecules: calculated positions (Å) and forces (meV/Å, ±9); atoms in the order of the SMILES, hydrogens last

C=C[C@@H](CO)S/C=C\C1CC1

Energy above the relaxed shape: 1576 meV

atom x y z Fx Fy Fz
C1 -1.981 -1.227 2.257 5452 -1880 -565
C2 -1.210 -1.187 1.126 -1275 -589 1056
C3 0.084 -1.931 0.896 530 1167 2990
C4 -0.026 -3.035 -0.041 -62 -3421 -154
O5 1.201 -3.791 -0.290 -2650 -148 380
S6 1.453 -0.789 0.460 -174 21 452
C7 0.845 -0.184 -1.061 1345 -6352 -832
C8 0.633 1.017 -1.355 -2000 6593 -2473
C9 0.567 2.157 -0.464 1301 -830 4573
C10 1.006 3.514 -0.879 3591 1110 -307
C11 -0.349 3.304 -0.688 -5890 -62 69
H12 -2.820 -0.704 2.377 -3288 1899 97
H13 -1.532 -1.642 3.182 -476 -44 -691
H14 -1.639 -0.684 0.280 38 227 -484
H15 0.409 -2.347 1.893 -145 437 -848
H16 -0.466 -2.728 -0.937 -368 694 -1755
H17 -0.755 -3.769 0.349 395 242 86
H18 1.836 -3.119 -0.237 1954 1338 -45
H19 0.843 -0.935 -1.900 -99 692 982
H20 0.335 1.392 -2.390 511 -1185 984
H21 0.805 1.937 0.706 -709 366 -3031
H22 1.572 4.131 -0.210 54 -12 484
H23 1.381 3.627 -1.849 347 -23 -1420
H24 -0.837 3.723 0.213 352 -359 -708
H25 -1.084 3.242 -1.560 1265 116 1161

O=[N+]([O-])[C@@H](O)/C=C\Cl

Energy above the relaxed shape: 135 meV

atom x y z Fx Fy Fz
O1 1.779 -1.439 -0.317 -85 -2005 585
N2 1.499 -0.302 -0.486 806 2559 -567
O3 2.021 0.423 -1.344 -587 -22 310
C4 0.450 0.400 0.428 -496 -905 -1827
O5 0.704 1.723 0.505 422 805 198
C6 -0.857 0.085 -0.249 58 -205 641
C7 -1.748 -0.774 0.219 -357 -706 618
Cl8 -1.497 -1.779 1.631 -28 425 -394
H9 0.546 -0.097 1.362 85 -181 805
H10 0.983 2.053 -0.362 -58 -243 94
H11 -1.102 0.600 -1.154 13 392 -326
H12 -2.726 -0.954 -0.209 228 86 -138

C#C/C=C/C=N\CF

Energy above the relaxed shape: 413 meV

atom x y z Fx Fy Fz
C1 1.904 -2.638 -1.908 -1905 4108 968
C2 1.401 -1.532 -1.638 1598 -2688 -342
C3 0.969 -0.215 -1.287 465 -1067 -1534
C4 0.160 0.041 -0.283 -935 450 2013
C5 -0.332 1.393 0.037 2762 -753 -4036
N6 -1.043 1.740 0.966 -1471 2684 1287
C7 -1.487 0.864 1.904 794 -2069 2572
F8 -2.220 1.505 2.881 -179 45 -277
H9 2.264 -3.579 -2.131 464 -1205 -315
H10 1.245 0.541 -1.991 153 588 -185
H11 -0.102 -0.738 0.416 -73 -321 -88
H12 0.018 2.134 -0.715 -361 -130 595
H13 -0.626 0.380 2.466 -802 488 -598
H14 -2.080 0.065 1.482 -509 -129 -62

CS(=O)(=O)/C=C(/F)C1CC1

Energy above the relaxed shape: 924 meV

atom x y z Fx Fy Fz
C1 -0.776 1.826 -2.195 969 1666 -315
S2 -1.603 0.613 -1.174 -2180 4406 -1131
O3 -2.984 1.076 -1.233 1184 -861 933
O4 -1.269 -0.635 -1.685 806 -2947 -529
C5 -0.948 0.933 0.404 -2689 1605 -2008
C6 -0.090 0.254 1.041 4121 -4094 1544
F7 0.319 0.648 2.273 -468 17 -619
C8 0.616 -1.022 0.610 -548 2070 -1300
C9 0.921 -2.014 1.628 -281 -1722 963
C10 2.035 -1.232 1.060 1011 2826 3097
H11 -0.889 2.924 -1.807 -109 -2181 -610
H12 0.314 1.610 -2.228 -656 22 73
H13 -1.170 1.743 -3.253 168 0 1394
H14 -1.352 1.787 0.850 -644 1237 485
H15 0.454 -1.363 -0.421 -403 311 781
H16 0.835 -3.028 1.297 -135 -422 47
H17 0.573 -1.846 2.650 377 74 -389
H18 2.446 -0.449 1.845 -737 -1591 -2022
H19 2.762 -1.622 0.392 214 -413 -393

C=C[C@@H](CO)OC/C=C/B(O)O

Energy above the relaxed shape: 5476 meV

atom x y z Fx Fy Fz
C1 2.855 -1.273 -0.653 -5461 1173 88
C2 2.056 -0.875 -1.697 5216 -1462 -1913
C3 0.607 -0.784 -1.906 2717 6357 1817
C4 0.090 -1.916 -2.480 -4022 -3621 -1967
O5 -1.301 -1.651 -2.808 -257 -177 1424
O6 0.027 -0.606 -0.623 -1220 -344 -234
C7 0.085 0.703 -0.233 2407 3358 2612
C8 -0.411 0.924 1.217 5922 -7601 -2736
C9 -1.323 1.644 1.620 -5785 7859 2223
B10 -1.927 2.042 3.075 12757 -23147 -6939
O11 -1.745 0.844 4.045 508 99 -1304
O12 -2.465 2.912 3.465 -12591 18617 9218
H13 2.250 -1.373 0.262 754 -164 5
H14 3.879 -1.344 -0.577 1949 -161 -462
H15 2.647 -0.845 -2.687 -1007 352 1264
H16 0.474 0.225 -2.594 -200 -2454 1534
H17 0.133 -2.781 -1.797 280 241 -285
H18 0.500 -2.147 -3.433 795 -320 -542
H19 -1.703 -1.446 -1.930 276 -186 -1159
H20 1.220 1.136 -0.249 -2334 -1085 -145
H21 -0.516 1.420 -0.743 -495 144 -1534
H22 0.015 0.085 1.793 -73 548 500
H23 -1.626 2.437 0.896 -167 -624 -29
H24 -1.258 -0.005 3.766 -1267 2524 210
H25 -2.970 2.883 4.332 1298 73 -1648

O=C/C=C\C(=O)OCC1CCC1

Energy above the relaxed shape: 396 meV

atom x y z Fx Fy Fz
O1 -1.041 4.456 -4.055 290 -1327 1458
C2 -0.724 3.581 -3.226 1390 997 -2200
C3 -1.676 3.065 -2.274 377 -1364 2387
C4 -1.427 2.149 -1.259 -1229 1799 -2189
C5 -0.159 1.452 -1.071 935 -666 458
O6 0.886 1.571 -1.693 -1159 -126 636
O7 -0.336 0.608 -0.021 1362 -378 -322
C8 0.879 -0.187 0.298 -1306 432 244
C9 0.547 -1.068 1.469 -650 713 -99
C10 -0.436 -2.238 1.249 -1749 474 -909
C11 0.419 -3.082 2.152 920 674 673
C12 1.606 -2.113 1.859 -692 678 1964
H13 0.323 3.157 -3.238 -1031 389 143
H14 -2.621 3.555 -2.292 -676 103 -121
H15 -2.266 1.886 -0.609 531 43 -106
H16 1.161 -0.732 -0.585 30 -335 -333
H17 1.663 0.503 0.530 512 463 134
H18 0.220 -0.431 2.324 352 -543 -486
H19 -0.401 -2.555 0.179 35 80 773
H20 -1.518 -2.113 1.529 1051 25 -299
H21 0.107 -3.023 3.196 28 103 -103
H22 0.589 -4.086 1.907 68 -1487 -370
H23 2.173 -2.404 1.015 677 -405 -778
H24 2.241 -1.819 2.714 -66 -342 -553